Effects of one substituent (computed, gas phase, 298.15 K, ±0.5 kcal/mol)

**Bond dissociation enthalpy**

| substituent | molecule | product | bond dissociation enthalpy (kcal/mol) |
| --- | --- | --- | --- |
| difluoromethyl | O=C(CC(F)F)CC(O)[SiH3] | [CH2]C(=O)CC(F)F + O[CH][SiH3] | 76.5 |
| cyanomethyl | N#CCCC(=O)CC(O)[SiH3] | [CH2]C(=O)CCC#N + O[CH][SiH3] | 76.5 |
| methylthio | CSCC(=O)CC(O)[SiH3] | [CH2]C(=O)CSC + O[CH][SiH3] | 76.9 |
| H | CC(=O)CC(O)[SiH3] | [CH2]C(C)=O + O[CH][SiH3] | 77.2 |
| 4-methoxyphenyl | COc1ccc(CC(=O)CC(O)[SiH3])cc1 | [CH2]C(=O)Cc1ccc(OC)cc1 + O[CH][SiH3] | 77.5 |
| acetoxy | CC(=O)OCC(=O)CC(O)[SiH3] | [CH2]C(=O)COC(C)=O + O[CH][SiH3] | 77.7 |

**Loss of hydrogen from the alcohol**

| substituent | molecule | product | reaction enthalpy (kcal/mol) |
| --- | --- | --- | --- |
| amino | NC(O)CC1CCC1 | NC(=O)CC1CCC1 + [H][H] | 1.0 |
| 4-methoxyphenyl | COc1ccc(C(O)CC2CCC2)cc1 | COc1ccc(C(=O)CC2CCC2)cc1 + [H][H] | 11.6 |
| tert-butyl | CC(C)(C)C(O)CC1CCC1 | CC(C)(C)C(=O)CC1CCC1 + [H][H] | 13.6 |
| allyl | C=CCC(O)CC1CCC1 | C=CCC(=O)CC1CCC1 + [H][H] | 14.4 |
| H | OCCC1CCC1 | O=CCC1CCC1 + [H][H] | 16.3 |
| trimethylsilyl | C[Si](C)(C)C(O)CC1CCC1 | C[Si](C)(C)C(=O)CC1CCC1 + [H][H] | 16.7 |